Computed electron affinities of radicals (gas phase, 298.15 K, ±0.02 eV)

radical,anion,electron affinity (eV)
[CH2]C(=O)NC1CC(C#N)C(=O)O1,[CH2-]C(=O)NC1CC(C#N)C(=O)O1,2.585
CC(=O)NC1C[C](C#N)C(=O)O1,CC(=O)NC1C[C-](C#N)C(=O)O1,3.096
COC(=O)[CH]P(C)(C)=O,COC(=O)[CH-]P(C)(C)=O,2.757